Conformers, calculated (isolated molecules, atoms numbered as in the SMILES, hydrogens last, ±0.004 eV)

O=C(N[C@@]12CCCCC[C@H]1CCC2)c1ccccc1:

conformer: shape | energy above the lowest (eV)
- 1: O1-C2-N3-C4 2°; C2-N3-C4-C5 57°; O1-C2-C14-C15 154° | 0.000
- 2: O1-C2-N3-C4 -1°; C2-N3-C4-C5 58°; O1-C2-C14-C15 -157° | 0.001
- 3: O1-C2-N3-C4 -1°; C2-N3-C4-C5 64°; O1-C2-C14-C15 25° | 0.053
- 4: O1-C2-N3-C4 -1°; C2-N3-C4-C5 63°; O1-C2-C14-C15 153° | 0.054

C1CS[C@@H](SC[C@@H]2CSC[C@H]2CNC2CCOCC2)C1:

- 1: S3-C4-S5-C6 64°; C4-S5-C6-C7 -148°; S5-C6-C7-C8 -174°; C10-C11-C12-N13 177°; C11-C12-N13-C14 178°; N13 on C14 equatorial | 0.000
- 2: S3-C4-S5-C6 -63°; C4-S5-C6-C7 179°; S5-C6-C7-C8 178°; C10-C11-C12-N13 175°; C11-C12-N13-C14 -172°; N13 on C14 equatorial | 0.081
- 3: S3-C4-S5-C6 -54°; C4-S5-C6-C7 -68°; S5-C6-C7-C8 -72°; C10-C11-C12-N13 163°; C11-C12-N13-C14 89°; N13 on C14 equatorial | 0.085
- 4: S3-C4-S5-C6 77°; C4-S5-C6-C7 -78°; S5-C6-C7-C8 -69°; C10-C11-C12-N13 -70°; C11-C12-N13-C14 -177°; N13 on C14 equatorial | 0.138
- 5: S3-C4-S5-C6 73°; C4-S5-C6-C7 -70°; S5-C6-C7-C8 -133°; C10-C11-C12-N13 -72°; C11-C12-N13-C14 -174°; N13 on C14 equatorial | 0.156

C1CS[C@@H](SC[C@H]2CSC[C@@H]2CNC2CCOCC2)C1:

- 1: S3-C4-S5-C6 -166°; C4-S5-C6-C7 74°; S5-C6-C7-C8 72°; C10-C11-C12-N13 -173°; C11-C12-N13-C14 -100°; N13 on C14 equatorial | 0.000
- 2: S3-C4-S5-C6 67°; C4-S5-C6-C7 -171°; S5-C6-C7-C8 -59°; C10-C11-C12-N13 147°; C11-C12-N13-C14 174°; N13 on C14 equatorial | 0.034
- 3: S3-C4-S5-C6 -168°; C4-S5-C6-C7 74°; S5-C6-C7-C8 69°; C10-C11-C12-N13 68°; C11-C12-N13-C14 -161°; N13 on C14 equatorial | 0.043
- 4: S3-C4-S5-C6 -171°; C4-S5-C6-C7 -115°; S5-C6-C7-C8 -179°; C10-C11-C12-N13 143°; C11-C12-N13-C14 61°; N13 on C14 equatorial | 0.095
- 5: S3-C4-S5-C6 -59°; C4-S5-C6-C7 174°; S5-C6-C7-C8 -59°; C10-C11-C12-N13 -69°; C11-C12-N13-C14 171°; N13 on C14 equatorial | 0.158

C1CS[C@@H](SC[C@H]2CSC[C@H]2CNC2CCOCC2)C1:

- 1: S3-C4-S5-C6 -90°; C4-S5-C6-C7 64°; S5-C6-C7-C8 70°; C10-C11-C12-N13 171°; C11-C12-N13-C14 -178°; N13 on C14 equatorial | 0.000
- 2: S3-C4-S5-C6 -169°; C4-S5-C6-C7 174°; S5-C6-C7-C8 64°; C10-C11-C12-N13 177°; C11-C12-N13-C14 175°; N13 on C14 equatorial | 0.071
- 3: S3-C4-S5-C6 -174°; C4-S5-C6-C7 73°; S5-C6-C7-C8 68°; C10-C11-C12-N13 -69°; C11-C12-N13-C14 174°; N13 on C14 equatorial | 0.104
- 4: S3-C4-S5-C6 -164°; C4-S5-C6-C7 -88°; S5-C6-C7-C8 158°; C10-C11-C12-N13 -67°; C11-C12-N13-C14 175°; N13 on C14 equatorial | 0.150
- 5: S3-C4-S5-C6 80°; C4-S5-C6-C7 -66°; S5-C6-C7-C8 -175°; C10-C11-C12-N13 -65°; C11-C12-N13-C14 178° | 0.284

C#C[C@@H](CC#N)N=O:

- 1: C2-C3-C4-C5 -172°; C2-C3-N7-O8 -118° | 0.000
- 2: C2-C3-C4-C5 -65°; C2-C3-N7-O8 -123° | 0.001
- 3: C2-C3-C4-C5 -178°; C2-C3-N7-O8 113° | 0.012
- 4: C2-C3-C4-C5 53°; C2-C3-N7-O8 114° | 0.063

CSCC[N+](C)(C)[O-]:

- 1: C1-S2-C3-C4 -79°; S2-C3-C4-N5 164°; C3-C4-N5-C6 -177° | 0.000
- 2: C1-S2-C3-C4 75°; S2-C3-C4-N5 171°; C3-C4-N5-C6 68° | 0.035
- 3: C1-S2-C3-C4 180°; S2-C3-C4-N5 -99°; C3-C4-N5-C6 -175° | 0.049
- 4: C1-S2-C3-C4 -172°; S2-C3-C4-N5 175°; C3-C4-N5-C6 -170° | 0.051
- 5: C1-S2-C3-C4 72°; S2-C3-C4-N5 179°; C3-C4-N5-C6 -63° | 0.097